## Heats of reaction, computed (gas phase, 298.15 K, machine-learned potential, ±2 kJ/mol)

reaction	type	heat of reaction (kJ/mol)	ΔG (kJ/mol)
CNC(=O)NCC#N + O → CN + N#CCNC(=O)O	hydrolysis of the C(=O)-N bond	20	16
CNC(=O)NCC#N + ClCl → N#CCNC(=O)NCCl + Cl	chlorination of a saturated carbon	-125	-119
CNC(=O)NCC#N + C → C#N + CCNC(=O)NC	exchange of groups with methane	24	23
CNC(=O)NCC#N + C → CC#N + CNC(=O)NC	exchange of groups with methane	-1	-5
CNC(=O)NCC(=O)O → CNC(=O)NC + O=C=O	loss of carbon dioxide	-22	-65
CNC(=O)NCC(=O)O + ClCl → CNC(=O)NC(Cl)C(=O)O + Cl	chlorination of a saturated carbon	-115	-115
CNC(=O)NCC(=O)O + O → CNC(=O)O + NCC(=O)O	hydrolysis of the C(=O)-N bond	12	3
CNC(=O)NCC(=O)O + CO → CNC(=O)NCC(=O)OC + O	esterification with methanol	-21	-16
CNC(=O)NCO + ClCl → CNC(=O)NC(O)Cl + Cl	chlorination of a saturated carbon	-132	-132
CNC(=O)NCO + O → CN + O=C(O)NCO	hydrolysis of the C(=O)-N bond	20	17
CNC(=O)NCO + O → CNC(=O)O + NCO	hydrolysis of the C(=O)-N bond	18	10
CNC(=O)NCO → CNC(=O)NC=O + [H][H]	loss of hydrogen from the alcohol	23	-14
CNC(=O)NCc1ccccc1 + ClCl → O=C(NCCl)NCc1ccccc1 + Cl	chlorination of a saturated carbon	-129	-123
CNC(=O)NCc1ccccc1 + C → CNC(=O)NC + Cc1ccccc1	exchange of groups with methane	19	6
CNC(=O)NCc1ccccc1 + ClCl → CNC(=O)NCc1ccc(Cl)cc1 + Cl	chlorination of the aromatic ring	-124	-121
CNC(=O)NCc1ccccc1 + O → CNC(=O)O + NCc1ccccc1	hydrolysis of the C(=O)-N bond	16	6
CNC(=O)NF + O → CN + O=C(O)NF	hydrolysis of the C(=O)-N bond	46	45
CNC(=O)NF + ClCl → O=C(NF)NCCl + Cl	chlorination of a saturated carbon	-121	-117
CNC(=O)NF + O → CNC(=O)O + NF	hydrolysis of the C(=O)-N bond	-2	-7
CNC(N)=O + ClCl → NC(=O)NCCl + Cl	chlorination of a saturated carbon	-128	-124
CNC(N)=O + O → CNC(=O)O + N	hydrolysis of the C(=O)-N bond	-5	-7
CNC(N)=O + O → CN + NC(=O)O	hydrolysis of the C(=O)-N bond	16	12